Calculated enthalpies of homolysis (isolated molecules, 298.15 K, machine-learned potential, ±0.02 eV)

O=Cc1nnco1:

bond  radicals formed                     enthalpy of homolysis (eV)
C-H   O=[C]c1nnco1 + hydrogen atom, [H]   4.064
C-C   formyl radical, [CH]=O + [c]1nnco1  4.472
C-H   O=Cc1nn[c]o1 + hydrogen atom, [H]   5.280

O=Cn1ccnn1:

bond  radicals formed                       enthalpy of homolysis (eV)
C-N   formyl radical, [CH]=O + C1=CN=N[N]1  4.141
C-H   O=[C]n1ccnn1 + hydrogen atom, [H]     4.298
C-H   O=Cn1c[c]nn1 + hydrogen atom, [H]     5.226
C-H   O=Cn1[c]cnn1 + hydrogen atom, [H]     5.343

O=Cn1cnnc1:

bond  radicals formed                       enthalpy of homolysis (eV)
C-N   formyl radical, [CH]=O + C1=NN=C[N]1  3.825
C-H   O=[C]n1cnnc1 + hydrogen atom, [H]     4.162
C-H   O=Cn1[c]nnc1 + hydrogen atom, [H]     5.137

O=Cn1cnnc1O:

bond  radicals formed                        enthalpy of homolysis (eV)
C-N   formyl radical, [CH]=O + OC1=NN=C[N]1  3.443
O-H   [O]c1nncn1C=O + hydrogen atom, [H]     3.653
C-H   O=[C]n1cnnc1O + hydrogen atom, [H]     4.211
C-H   O=Cn1[c]nnc1O + hydrogen atom, [H]     5.156
C-O   O=Cn1[c]nnc1 + hydroxyl radical, [OH]  5.229

O=Cn1ncnc1Br:

bond  radicals formed                         enthalpy of homolysis (eV)
C-Br  O=Cn1[c]ncn1 + bromine atom, [Br]       3.594
C-N   formyl radical, [CH]=O + BrC1=NC=N[N]1  3.886
C-H   O=[C]n1ncnc1Br + hydrogen atom, [H]     4.223
C-H   O=Cn1n[c]nc1Br + hydrogen atom, [H]     5.171

O=Cn1ncnn1:

bond  radicals formed                       enthalpy of homolysis (eV)
C-N   formyl radical, [CH]=O + C1=N[N]N=N1  4.162
C-H   O=[C]n1ncnn1 + hydrogen atom, [H]     4.273
C-H   O=Cn1n[c]nn1 + hydrogen atom, [H]     5.287

O=Cn1nncc1F:

bond  radicals formed                        enthalpy of homolysis (eV)
C-N   formyl radical, [CH]=O + FC1=CN=N[N]1  3.664
C-H   O=[C]n1nncc1F + hydrogen atom, [H]     4.256
C-H   O=Cn1nn[c]c1F + hydrogen atom, [H]     5.270
C-F   O=Cn1[c]cnn1 + fluorine atom, [F]      5.462

O=Cn1nnnc1F:

bond  radicals formed                        enthalpy of homolysis (eV)
C-N   formyl radical, [CH]=O + FC1=NN=N[N]1  3.836
C-H   O=[C]n1nnnc1F + hydrogen atom, [H]     4.269
C-F   O=Cn1[c]nnn1 + fluorine atom, [F]      5.545